Heats of reaction, calculated (gas phase, 298.15 K, machine-learned potential, ±0.04 eV)

reaction: reaction enthalpy (eV) | ΔG (eV)
- CSCNC(=O)NCCc1ccccc1 + ClCl (chlorine) -> CSCNC(=O)NCCc1ccccc1Cl + Cl (hydrogen chloride): -1.272 | -1.224
- CSCNC(=O)NCCc1ccccc1 + O (water) -> CSCNC(=O)O + NCCc1ccccc1: 0.218 | 0.114
- CSCNC(=O)NCCc1ccccc1 + OO (hydrogen peroxide) -> CS(=O)CNC(=O)NCCc1ccccc1 + O (water): -2.287 | -2.183
- CSCNC(=O)NCCc1ccccc1 + C (methane) -> CCNC(=O)NCSC + Cc1ccccc1 (toluene): 0.183 | 0.023
- CSCNC(=O)NCCc1ccccc1 + O (water) -> CSCN + O=C(O)NCCc1ccccc1: 0.160 | 0.066
- CSCNC(=O)NCCc1ccccc1 + ClCl (chlorine) -> CSCNC(=O)NCCc1ccc(Cl)cc1 + Cl (hydrogen chloride): -1.285 | -1.247
- CSCNC(=O)NCCc1ccccc1 + C (methane) -> CCc1ccccc1 (ethylbenzene) + CNC(=O)NCSC: 0.278 | 0.116
- CSCNC(=O)NCCc1ccccc1 + O[N+](=O)[O-] (nitric acid) -> CSCNC(=O)NCCc1cccc([N+](=O)[O-])c1 + O (water): -1.291 | -1.249
- CSCNC(=O)NCCl + O (water) -> CSCN + O=C(O)NCCl: 0.165 | 0.077
- CSCNC(=O)NCCl + O (water) -> CSCNC(=O)O + NCCl: 0.000 | -0.081
- CSCNC(=O)NCCl + OO (hydrogen peroxide) -> CS(=O)CNC(=O)NCCl + O (water): -2.212 | -2.154
- CSCNC(=O)NCCl + ClCl (chlorine) -> O=C(NCCl)NCSCCl + Cl (hydrogen chloride): -1.187 | -1.154
- CSCNC(=O)NCCl + O (water) -> CSCNC(=O)NCO + Cl (hydrogen chloride): 0.015 | 0.038
- CSCNC(=O)NCCl + ClCl (chlorine) -> CSCNC(=O)NC(Cl)Cl + Cl (hydrogen chloride): -1.125 | -1.110